Bonds broken and formed, calculated (isolated molecules, 298.15 K, bond dissociation enthalpies in kJ/mol, machine-learned potential, ±1.8 kJ/mol)

C=CCCPS + hydrogen chloride, Cl -> C=CCC(Cl)PS + hydrogen, [H][H]
Broken: C-H in C=CCCPS 404, Cl-H in hydrogen chloride, Cl 431
Formed: C-Cl in C=CCC(Cl)PS 333, H-H in hydrogen, [H][H] 435
ΔH = 835 - 768 = 67 kJ/mol